Distorted molecules, calculated positions (Å) and forces (kJ/mol/Å, ±0.9). Atoms in the order of the SMILES, hydrogens last

## C#CCCC(=O)/N=C\c1ccc(N)cc1

Energy above the relaxed shape: 49.3 kJ/mol

atom x y z Fx Fy Fz
C1 1.750 1.812 2.215 -241.9 107.5 1.3
C2 0.601 2.269 2.226 296.9 -163.7 -15.2
C3 -0.767 2.728 2.185 3.9 91.9 53.5
C4 -1.618 2.123 1.094 73.8 14.3 -65.8
C5 -1.971 0.717 1.418 -97.7 -295.9 -18.7
O6 -1.770 0.116 2.473 -15.7 137.3 -127.4
N7 -2.721 0.051 0.350 60.7 191.1 231.8
C8 -2.196 -0.622 -0.578 -133.7 -3.3 -26.3
C9 -0.861 -0.979 -0.875 241.2 -77.6 -63.0
C10 -0.604 -1.673 -2.098 -173.3 42.1 19.1
C11 0.648 -2.038 -2.520 29.7 68.6 230.0
C12 1.744 -1.783 -1.661 -29.1 84.3 40.1
N13 3.033 -2.053 -2.054 15.8 -38.2 -48.3
C14 1.544 -1.110 -0.444 -101.1 63.1 64.1
C15 0.246 -0.714 -0.039 66.7 -88.7 -144.5
H16 2.758 1.476 2.221 -3.4 0.8 2.2
H17 -1.212 2.568 3.169 -12.5 -14.0 -10.7
H18 -0.699 3.807 2.067 -25.0 17.0 -14.1
H19 -2.518 2.705 0.936 -23.6 -0.8 5.7
H20 -1.083 2.119 0.109 -34.4 -0.4 74.1
H21 -2.955 -0.959 -1.260 -5.9 -49.5 -64.1
H22 -1.514 -1.900 -2.705 97.8 13.9 33.7
H23 0.799 -2.562 -3.399 21.5 -81.0 -159.9
H24 3.095 -2.819 -2.695 18.8 -15.6 -26.6
H25 3.716 -2.135 -1.327 5.5 5.5 24.9
H26 2.382 -0.816 0.215 -41.4 -44.4 -56.4
H27 0.112 -0.255 0.906 5.9 35.5 60.5

## C[Si](C)(C)[C@@H]1C[C@@H]1/C=C/c1ccco1

Energy above the relaxed shape: 500.0 kJ/mol

atom x y z Fx Fy Fz
C1 -2.321 0.359 0.506 -97.0 179.4 436.9
Si2 -1.221 1.855 0.436 -176.4 33.6 -23.6
C3 -2.219 3.393 1.048 106.8 -185.1 -251.3
C4 -0.804 2.074 -1.321 -532.5 -193.8 -72.7
C5 0.310 1.642 1.442 -896.5 145.4 439.8
C6 1.594 1.887 1.248 987.6 815.5 -549.6
C7 1.240 0.610 1.438 177.3 -1093.6 7.6
C8 1.133 -0.484 0.284 -86.6 1103.8 23.3
C9 1.484 -1.629 0.471 191.1 -1154.1 262.7
C10 1.392 -2.733 -0.503 -204.4 61.4 -29.2
C11 1.412 -4.091 -0.431 34.2 173.7 -423.7
C12 1.319 -4.516 -1.823 -76.2 -317.8 -185.4
C13 0.901 -3.475 -2.565 9.4 98.8 99.2
O14 0.849 -2.385 -1.715 86.6 72.7 -96.4
H15 -3.308 0.445 0.140 -71.2 5.6 -147.5
H16 -1.818 -0.523 0.339 73.0 -201.7 -69.8
H17 -2.693 0.309 1.633 114.1 -11.2 -151.0
H18 -2.415 3.217 2.034 -95.2 -23.8 253.5
H19 -3.096 3.561 0.429 3.6 8.5 17.5
H20 -1.514 4.167 0.987 64.5 148.5 -16.7
H21 -0.422 1.238 -1.793 76.4 -199.9 -70.9
H22 -0.128 2.744 -1.391 453.9 475.2 -69.3
H23 -1.658 2.385 -2.016 79.9 -25.0 121.0
H24 0.083 1.817 2.491 -83.1 25.2 15.4
H25 2.393 2.490 1.810 -168.3 -104.6 -13.5
H26 1.766 2.196 0.151 29.2 -58.3 129.3
H27 1.671 0.059 2.355 -125.3 109.5 -103.7
H28 0.955 -0.015 -0.689 -20.9 -57.0 15.2
H29 1.673 -2.183 1.487 -5.6 180.9 -142.0
H30 1.840 -4.708 0.202 164.3 -233.0 343.9
H31 1.430 -5.575 -2.382 -16.7 237.0 196.3
H32 0.669 -3.287 -3.611 3.7 -15.8 54.5